## Bond dissociation enthalpy by substituent (computed, gas phase, 298.15 K, ±0.4 kcal/mol)

| substituent | molecule | product | bond dissociation enthalpy (kcal/mol) |
| --- | --- | --- | --- |
| amino | CP(C)NC(=O)NN | CP(C)N[C]=O + [NH]N | 77.3 |
| fluoro | CP(C)NC(=O)NF | CP(C)N[C]=O + [NH]F | 79.4 |
| phenyl | CP(C)NC(=O)Nc1ccccc1 | CP(C)N[C]=O + [NH]c1ccccc1 | 81.4 |
| nitro | CP(C)NC(=O)N[N+](=O)[O-] | CP(C)N[C]=O + [NH][N+](=O)[O-] | 91.6 |
| H | CP(C)NC(N)=O | CP(C)N[C]=O + [NH2] | 96.5 |